**Calculated isomers (isolated molecules, 298.15 K, ±0.9 kJ/mol)**

**C5H7N5O**

{"isomer": "NC(=O)/C(N)=C/c1c[nH]nn1", "relative_enthalpy_kj_per_mol": 0}
{"isomer": "NC(=O)/C(N)=C\\c1c[nH]nn1", "relative_enthalpy_kj_per_mol": 17}

**C13H18O**

{"isomer": "Cc1ccc(/C=C/[C@@H](O)C(C)C)cc1", "relative_enthalpy_kj_per_mol": 0}
{"isomer": "Cc1ccc(/C=C\\[C@@H](O)C(C)C)cc1", "relative_enthalpy_kj_per_mol": 11}